# Computed conformers of CC(=O)NCOC(=S)CCl (isolated molecules, atoms numbered as in the SMILES, hydrogens last, from a machine-learned potential, ±0.4 kJ/mol)

conformer: shape | relative energy (kJ/mol)
1: C1-C2-N4-C5 -176°; C2-N4-C5-O6 88°; N4-C5-O6-C7 74°; C5-O6-C7-S8 -4°; O6-C7-C9-Cl10 -68° | 0.0
2: C1-C2-N4-C5 -175°; C2-N4-C5-O6 86°; N4-C5-O6-C7 73°; C5-O6-C7-S8 2°; O6-C7-C9-Cl10 77° | 0.4
3: C1-C2-N4-C5 13°; C2-N4-C5-O6 72°; N4-C5-O6-C7 73°; C5-O6-C7-S8 4°; O6-C7-C9-Cl10 66° | 8.2
4: C1-C2-N4-C5 13°; C2-N4-C5-O6 74°; N4-C5-O6-C7 76°; C5-O6-C7-S8 -3°; O6-C7-C9-Cl10 -65° | 8.4
5: C1-C2-N4-C5 13°; C2-N4-C5-O6 73°; N4-C5-O6-C7 -176°; C5-O6-C7-S8 -6°; O6-C7-C9-Cl10 -69° | 11.1